Distorted molecules, calculated positions (Å) and forces (eV/Å, ±0.009). Atoms in the order of the SMILES, hydrogens last

COC(=O)/C=C/C(=O)Cc1ccc(Cl)cc1

Energy above the relaxed shape: 6.312 eV

{"atoms": ["C", "O", "C", "O", "C", "C", "C", "O", "C", "C", "C", "C", "C", "Cl", "C", "C", "H", "H", "H", "H", "H", "H", "H", "H", "H", "H", "H"],
 "positions": [[-1.387, -1.493, 5.076], [-1.855, -1.149, 3.689], [-1.104, -0.471, 2.853], [0.086, -0.072, 3.254], [-1.651, -0.095, 1.532], [-1.008, 0.473, 0.603], [-1.702, 0.755, -0.703], [-2.623, 0.432, -1.094], [-0.946, 1.643, -1.555], [0.485, 0.897, -2.023], [0.272, -0.456, -2.813], [1.424, -1.012, -3.161], [2.62, -0.577, -2.863], [4.01, -1.623, -3.293], [2.994, 0.45, -1.933], [1.621, 1.333, -1.627], [-2.147, -2.12, 5.399], [-1.21, -0.493, 5.482], [-0.348, -1.984, 4.921], [-2.66, -0.473, 1.288], [-0.078, 0.956, 0.822], [-0.481, 2.503, -1.103], [-1.37, 1.843, -2.481], [-0.615, -0.514, -3.207], [1.319, -1.913, -3.763], [3.898, 0.83, -1.748], [1.977, 2.239, -1.021]],
 "forces": [[3.638, 1.659, -3.576], [-1.222, -0.809, -0.345], [5.809, 2.327, 3.128], [-4.612, -1.529, -2.032], [-3.441, -3.566, 3.128], [1.526, 2.171, -2.026], [17.885, 7.053, 6.572], [-19.911, -8.349, -6.199], [6.503, 0.259, -1.173], [-7.006, -3.238, -1.259], [4.542, 6.552, 4.392], [-3.895, -3.72, -2.671], [7.549, 2.246, 4.135], [-0.535, 0.27, -0.267], [-9.399, -0.506, -3.166], [9.204, 0.173, 1.802], [-1.091, -0.775, 1.044], [-0.323, -0.627, 0.777], [-1.895, 0.589, 0.593], [0.45, 0.105, 0.335], [0.634, -0.142, -0.258], [-0.534, 0.649, 0.386], [-1.425, 0.619, -1.254], [-4.695, -1.346, -1.878], [0.449, 0.105, -0.085], [3.338, 1.018, 0.785], [-1.546, -1.191, -0.89]]}

O=C1N[C@@H](c2ccc(F)cc2)[C@@H]1[C@H]1CO1

Energy above the relaxed shape: 1.196 eV

{"atoms": ["O", "C", "N", "C", "C", "C", "C", "C", "F", "C", "C", "C", "C", "C", "O", "H", "H", "H", "H", "H", "H", "H", "H", "H", "H"],
 "positions": [[3.555, -0.218, 0.231], [2.384, 0.041, 0.157], [1.671, 0.914, -0.618], [0.39, 0.703, 0.065], [-0.769, 0.321, -0.804], [-2.065, 0.64, -0.405], [-3.165, 0.252, -1.161], [-2.941, -0.455, -2.329], [-3.994, -0.829, -3.072], [-1.669, -0.784, -2.76], [-0.583, -0.393, -1.987], [1.104, -0.433, 0.87], [1.081, -0.29, 2.358], [2.118, -0.281, 3.256], [1.639, 0.927, 2.854], [1.996, 1.697, -1.162], [0.126, 1.534, 0.719], [-2.22, 1.203, 0.507], [-4.174, 0.494, -0.866], [-1.541, -1.332, -3.682], [0.421, -0.635, -2.311], [0.791, -1.429, 0.558], [0.152, -0.573, 2.842], [3.253, -0.443, 2.65], [2.252, -0.605, 4.194]],
 "forces": [[-0.07, 0.012, -0.03], [0.148, -0.065, 0.04], [-0.064, 0.015, 0.006], [0.027, 0.039, 0.055], [-0.025, -0.01, 0.026], [-0.015, 0.017, 0.004], [0.022, -0.012, -0.017], [0.011, 0.016, 0.025], [-0.006, -0.003, -0.004], [0.001, -0.017, -0.007], [0.023, -0.009, -0.021], [0.347, -0.302, 0.125], [-3.393, -0.279, -1.345], [8.673, -0.915, -4.327], [-1.518, 1.88, 0.386], [-0.001, 0.015, -0.009], [-0.009, -0.002, 0.006], [0.002, -0.005, -0.001], [-0.014, 0.006, 0.006], [-0.002, 0.005, 0.004], [-0.008, 0.001, 0.001], [-0.002, 0.009, -0.01], [-0.521, 0.345, -0.359], [-2.974, 0.091, 1.895], [-0.633, -0.831, 3.551]]}

CC(=O)N[C@@H]1COOO1

Energy above the relaxed shape: 1.230 eV

{"atoms": ["C", "C", "O", "N", "C", "C", "O", "O", "O", "H", "H", "H", "H", "H", "H", "H"],
 "positions": [[1.681, -1.496, -1.354], [0.353, -0.662, -1.093], [-0.333, -0.277, -1.827], [0.214, -0.521, 0.328], [-1.01, 0.129, 0.739], [-1.047, 1.621, 0.335], [-1.225, 2.291, 1.576], [-0.497, 1.444, 2.458], [-1.089, 0.149, 2.141], [2.39, -1.566, -0.532], [2.154, -1.021, -2.209], [1.381, -2.5, -1.65], [0.811, -0.894, 1.044], [-1.875, -0.421, 0.375], [-0.107, 1.9, -0.136], [-1.894, 1.875, -0.293]],
 "forces": [[-1.071, 0.612, -0.76], [12.427, -7.06, 12.84], [-10.2, 5.741, -10.689], [-1.19, 0.711, -1.581], [0.346, -0.163, 0.238], [-0.084, 0.022, 0.113], [-0.013, 0.045, -0.067], [-0.009, -0.047, -0.004], [-0.118, 0.092, 0.124], [-0.29, 0.214, 0.114], [0.195, -0.112, -0.069], [0.014, -0.013, -0.022], [0.097, -0.112, -0.299], [-0.103, 0.027, 0.049], [0.027, 0.009, 0.011], [-0.029, 0.035, 0.002]]}

CC(C)NC(=S)Nc1ccc(C(F)(F)F)cc1

Energy above the relaxed shape: 7.804 eV

{"atoms": ["C", "C", "C", "N", "C", "S", "N", "C", "C", "C", "C", "C", "F", "F", "F", "C", "C", "H", "H", "H", "H", "H", "H", "H", "H", "H", "H", "H", "H", "H"],
 "positions": [[3.334, 1.065, 0.587], [2.507, 2.014, -0.237], [2.821, 1.978, -1.776], [1.096, 1.504, -0.115], [0.005, 2.222, -0.29], [-0.009, 3.762, -0.696], [-1.401, 1.548, -0.331], [-1.495, 0.118, 0.015], [-0.869, -0.607, 0.967], [-1.25, -1.83, 1.542], [-2.254, -2.449, 0.633], [-2.675, -3.866, 0.917], [-1.59, -4.555, 1.694], [-3.666, -3.872, 1.709], [-2.65, -4.55, -0.113], [-2.873, -1.781, -0.362], [-2.458, -0.426, -0.541], [4.471, 1.427, 0.421], [3.286, 0.141, 0.274], [2.887, 1.126, 1.63], [2.381, 3.015, -0.001], [2.805, 1.011, -2.326], [2.028, 2.421, -2.498], [3.812, 2.26, -1.857], [0.953, 0.387, -0.296], [-1.941, 2.148, -0.631], [-0.354, 0.127, 1.828], [-0.769, -2.179, 2.201], [-3.466, -2.142, -1.053], [-2.933, -0.039, -1.367]],
 "forces": [[2.225, 6.497, 2.235], [-2.61, -3.184, -3.37], [-2.592, -1.25, -0.928], [-0.356, -4.732, -0.046], [-3.618, -2.028, -0.826], [-0.035, 2.77, -0.227], [13.829, -8.225, 5.842], [2.916, 6.748, 1.129], [2.987, 2.352, 7.613], [-7.835, 5.588, -13.958], [1.572, -1.455, 3.224], [6.224, 2.212, 3.562], [-1.626, 1.445, -0.621], [-2.717, -1.18, 0.675], [-2.074, -2.817, -3.7], [3.979, 3.583, 3.072], [-7.17, -6.519, -4.821], [-2.43, -0.897, 1.132], [-0.435, -4.801, -1.864], [1.359, -0.058, -0.966], [0.561, 1.88, 1.104], [0.139, -0.455, 1.414], [1.553, 0.64, 1.78], [1.854, 1.441, -0.845], [0.632, 3.643, 0.83], [-7.715, 6.636, -3.774], [-0.404, -2.032, -2.545], [5.963, -5.204, 9.208], [-3.144, -2.162, -2.849], [-1.034, 1.565, -1.479]]}

CS[C@H]1CC[C@@H](CO)CC1

Energy above the relaxed shape: 3.524 eV

{"atoms": ["C", "S", "C", "C", "C", "C", "C", "O", "C", "C", "H", "H", "H", "H", "H", "H", "H", "H", "H", "H", "H", "H", "H", "H", "H", "H"],
 "positions": [[3.512, 1.457, 0.341], [2.031, 1.154, 1.351], [0.932, 1.084, 0.049], [0.961, -0.186, -0.787], [0.144, -1.318, -0.315], [-1.286, -0.99, -0.377], [-2.078, -1.664, 0.587], [-3.691, -1.461, 0.459], [-1.616, 0.609, -0.334], [-0.643, 1.111, 0.551], [3.581, 2.316, -0.26], [3.674, 0.723, -0.332], [4.39, 1.578, 1.025], [0.979, 1.914, -0.725], [0.754, 0.064, -1.904], [2.015, -0.377, -0.989], [0.429, -1.457, 0.778], [0.358, -2.256, -0.693], [-1.699, -1.32, -1.422], [-1.839, -1.294, 1.459], [-1.876, -2.701, 0.662], [-3.757, -1.899, -0.415], [-1.503, 1.004, -1.49], [-2.633, 0.834, 0.083], [-0.418, 0.63, 1.591], [-0.789, 2.238, 0.567]],
 "forces": [[0.928, 1.367, 3.234], [1.558, 0.755, 0.638], [-4.621, -0.092, -3.422], [2.26, 0.953, -3.69], [0.946, 1.023, 3.575], [-3.204, 2.04, -5.398], [-4.733, -1.716, -1.395], [3.925, -1.008, -0.937], [-1.014, -2.962, -3.409], [5.352, 4.385, 3.088], [-0.921, 1.732, -0.423], [0.584, -2.936, -1.685], [-0.756, -0.549, -0.407], [0.508, -0.504, 1.298], [-0.605, -0.157, 1.704], [0.255, -0.932, 0.604], [-0.278, 0.178, -0.785], [0.452, -1.689, -1.343], [0.837, 0.408, 1.391], [0.582, 2.004, 4.944], [-0.153, -1.255, -0.297], [-0.54, 0.451, 0.701], [-0.336, -0.597, 3.057], [0.742, -0.568, -0.842], [-1.771, 0.848, -1.453], [-0.001, -1.179, 1.248]]}

CC(C)(C)[C@@H]1CO[C@@H](ON=O)C1

Energy above the relaxed shape: 0.573 eV

{"atoms": ["C", "C", "C", "C", "C", "C", "O", "C", "O", "N", "O", "C", "H", "H", "H", "H", "H", "H", "H", "H", "H", "H", "H", "H", "H", "H", "H"],
 "positions": [[-2.14, 0.917, -0.448], [-1.125, 0.364, 0.597], [-0.681, 1.559, 1.481], [-1.844, -0.672, 1.472], [0.0, -0.324, -0.132], [1.037, -0.895, 0.813], [2.352, -0.781, 0.133], [2.171, -0.229, -1.164], [1.921, -1.277, -2.101], [3.153, -1.748, -2.592], [3.063, -2.633, -3.279], [0.851, 0.619, -1.049], [-1.696, 1.694, -1.05], [-3.022, 1.3, 0.089], [-2.502, 0.13, -1.038], [-1.534, 1.989, 1.996], [-0.228, 2.324, 0.91], [0.007, 1.259, 2.256], [-2.223, -1.516, 0.904], [-1.185, -1.019, 2.283], [-2.709, -0.241, 2.008], [-0.399, -1.107, -0.731], [0.901, -2.013, 0.937], [1.164, -0.486, 1.765], [3.046, 0.315, -1.418], [0.417, 0.723, -2.016], [1.09, 1.535, -0.574]],
 "forces": [[0.236, 0.434, 1.954], [-1.44, 0.884, 0.133], [-0.513, -1.224, 0.169], [-0.134, 0.477, 0.919], [1.253, 1.807, 0.45], [1.344, -3.054, -2.159], [-0.634, 0.596, -0.32], [-2.137, -0.218, 1.652], [-0.808, 0.263, 0.016], [1.829, 3.6, 2.643], [-0.874, -3.607, -2.746], [0.975, -2.775, 0.225], [0.019, 0.217, -0.236], [0.356, 0.177, -0.186], [-0.348, -1.125, -1.154], [-0.263, -0.005, -0.07], [0.47, 0.818, -0.641], [0.323, -0.158, 0.216], [0.149, -0.181, -0.14], [-0.087, -0.147, -0.399], [0.274, 0.054, -0.397], [-0.34, -0.683, -0.566], [-0.073, 1.22, 0.038], [-0.075, 1.006, 1.296], [0.777, 0.288, -0.35], [-0.366, 0.431, -0.658], [0.085, 0.903, 0.313]]}